Computed reaction enthalpies from bond strengths (gas phase, 298.15 K, bond dissociation enthalpies in kJ/mol, machine-learned potential, ±2 kJ/mol)

CC(C)(C)C(=Cc1ccc([N+](=O)[O-])cc1)C1CC1 + methane (C) → CC(=Cc1ccc([N+](=O)[O-])cc1)C1CC1 + isobutane (CC(C)C); broken C-C in CC(C)(C)C(=Cc1ccc([N+](=O)[O-])cc1)C1CC1 372, C-H in methane (C) 438; formed C-C in CC(=Cc1ccc([N+](=O)[O-])cc1)C1CC1 402, C-H in isobutane (CC(C)C) 405; ΔH 810 - 807 = 3 kJ/mol

CCC=C(C)C1CC1 + chlorine (ClCl) → CCC=C(C)C1(Cl)CC1 + hydrogen chloride (Cl); broken C-H in CCC=C(C)C1CC1 397, Cl-Cl in chlorine (ClCl) 242; formed C-Cl in CCC=C(C)C1(Cl)CC1 333, H-Cl in hydrogen chloride (Cl) 431; ΔH 639 - 764 = -125 kJ/mol